# Calculated conformers (gas phase, atoms numbered as in the SMILES, hydrogens last, ±0.004 eV)

## CN(C)[C@@H]1C=C1C1CCC1

{"conformer": "1", "shape": "C1-N2-C4-C5 -88°; C5-C6-C7-C8 -1°", "energy_above_the_lowest_ev": 0.000}
{"conformer": "2", "shape": "C1-N2-C4-C5 -79°; C5-C6-C7-C8 145°", "energy_above_the_lowest_ev": 0.001}
{"conformer": "3", "shape": "C1-N2-C4-C5 -88°; C5-C6-C7-C8 116°", "energy_above_the_lowest_ev": 0.016}
{"conformer": "4", "shape": "C1-N2-C4-C5 -91°; C5-C6-C7-C8 100°", "energy_above_the_lowest_ev": 0.042}
{"conformer": "5", "shape": "C1-N2-C4-C5 29°; C5-C6-C7-C8 60°", "energy_above_the_lowest_ev": 0.086}

## CN(C)[C@@H]1C=C1CCl

{"conformer": "1", "shape": "C1-N2-C4-C5 152°; C5-C6-C7-Cl8 5°", "energy_above_the_lowest_ev": 0.000}
{"conformer": "2", "shape": "C1-N2-C4-C5 153°; C5-C6-C7-Cl8 132°", "energy_above_the_lowest_ev": 0.003}
{"conformer": "3", "shape": "C1-N2-C4-C5 29°; C5-C6-C7-Cl8 0°", "energy_above_the_lowest_ev": 0.007}
{"conformer": "4", "shape": "C1-N2-C4-C5 31°; C5-C6-C7-Cl8 130°", "energy_above_the_lowest_ev": 0.041}

18
CN(C)[C@@H]1C=C1CCl conformer 1, 0.000 eV
C -1.67 -0.08 0.84
N -0.69 0.72 0.13
C -0.71 2.09 0.61
C 0.63 0.16 0.29
C 1.66 0.35 -0.77
C 1.14 -0.83 -0.71
C 0.99 -2.20 -1.21
Cl 2.14 -2.55 -2.53
H -1.66 -1.10 0.46
H -1.47 -0.12 1.93
H -2.66 0.34 0.69
H -1.70 2.52 0.46
H 0.01 2.69 0.04
H -0.46 2.17 1.68
H 0.94 0.07 1.34
H 2.35 1.04 -1.23
H -0.01 -2.36 -1.60
H 1.18 -2.92 -0.41

18
CN(C)[C@@H]1C=C1CCl conformer 2, 0.003 eV
C -1.12 0.02 -1.44
N -0.54 -0.75 -0.36
C -0.31 -2.12 -0.78
C 0.69 -0.15 0.08
C 1.17 -0.33 1.48
C 0.67 0.83 1.20
C 0.27 2.19 1.59
Cl 0.93 3.39 0.45
H -0.46 0.07 -2.32
H -1.30 1.04 -1.11
H -2.07 -0.42 -1.75
H 0.39 -2.19 -1.63
H -1.25 -2.58 -1.08
H 0.10 -2.70 0.05
H 1.43 -0.02 -0.72
H 1.59 -1.02 2.20
H 0.63 2.45 2.58
H -0.81 2.29 1.56

18
CN(C)[C@@H]1C=C1CCl conformer 3, 0.007 eV
C -0.27 -0.55 1.69
N -1.04 -0.76 0.49
C -2.07 0.25 0.36
C -0.24 -0.81 -0.71
C 1.17 -1.28 -0.72
C 1.03 -0.00 -0.92
C 1.64 1.30 -1.19
Cl 3.42 1.20 -1.30
H 0.25 0.43 1.71
H 0.48 -1.33 1.80
H -0.94 -0.59 2.55
H -1.66 1.27 0.32
H -2.76 0.19 1.20
H -2.64 0.08 -0.55
H -0.88 -1.01 -1.57
H 1.83 -2.12 -0.63
H 1.40 2.01 -0.40
H 1.28 1.71 -2.13

18
CN(C)[C@@H]1C=C1CCl conformer 4, 0.041 eV
C -0.97 -0.91 -1.23
N 0.45 -0.71 -1.06
C 0.91 0.44 -1.81
C 0.85 -0.59 0.33
C 0.13 -1.28 1.43
C -0.00 0.02 1.41
C -0.58 1.23 2.00
Cl 0.69 2.47 2.25
H -1.30 -1.80 -0.70
H -1.57 -0.05 -0.88
H -1.18 -1.05 -2.29
H 0.71 0.28 -2.87
H 1.98 0.56 -1.67
H 0.41 1.37 -1.50
H 1.93 -0.47 0.39
H -0.10 -2.22 1.90
H -1.03 1.03 2.97
H -1.32 1.68 1.34

## CN(C)[C@@H]1C=C1CO

{"conformer": "1", "shape": "C1-N2-C4-C5 -86°; C5-C6-C7-O8 3°; C6-C7-O8-H19 -54°", "energy_above_the_lowest_ev": 0.000}
{"conformer": "2", "shape": "C1-N2-C4-C5 -80°; C5-C6-C7-O8 -122°; C6-C7-O8-H19 42°", "energy_above_the_lowest_ev": 0.001}
{"conformer": "3", "shape": "C1-N2-C4-C5 153°; C5-C6-C7-O8 1°; C6-C7-O8-H19 -53°", "energy_above_the_lowest_ev": 0.028}
{"conformer": "4", "shape": "C1-N2-C4-C5 153°; C5-C6-C7-O8 -2°; C6-C7-O8-H19 52°", "energy_above_the_lowest_ev": 0.030}
{"conformer": "5", "shape": "C1-N2-C4-C5 32°; C5-C6-C7-O8 -4°; C6-C7-O8-H19 52°", "energy_above_the_lowest_ev": 0.032}

19
CN(C)[C@@H]1C=C1CO conformer 1, 0.000 eV
C 1.79 1.64 -0.24
N 0.60 0.95 0.24
C 0.58 0.91 1.69
C 0.56 -0.40 -0.29
C -0.04 -0.65 -1.64
C -0.75 -1.03 -0.62
C -2.00 -1.58 -0.06
O -2.94 -1.95 -1.05
H 1.80 2.66 0.15
H 2.72 1.14 0.07
H 1.77 1.68 -1.33
H 1.45 0.38 2.11
H -0.32 0.42 2.03
H 0.59 1.93 2.08
H 1.39 -1.03 0.05
H 0.09 -0.55 -2.70
H -2.42 -0.85 0.64
H -1.78 -2.48 0.51
H -3.07 -1.19 -1.62

19
CN(C)[C@@H]1C=C1CO conformer 2, 0.001 eV
C 1.10 1.61 -1.26
N 0.12 0.69 -0.68
C -1.16 1.36 -0.50
C 0.60 0.18 0.59
C 1.58 -0.94 0.61
C 0.36 -1.25 0.91
C -0.72 -2.24 1.17
O -1.81 -2.04 0.28
H 2.04 1.09 -1.41
H 1.28 2.48 -0.61
H 0.74 1.97 -2.22
H -1.08 2.24 0.16
H -1.87 0.67 -0.07
H -1.53 1.70 -1.47
H 0.62 0.93 1.39
H 2.60 -1.23 0.45
H -1.11 -2.11 2.17
H -0.32 -3.25 1.08
H -1.44 -1.86 -0.59

19
CN(C)[C@@H]1C=C1CO conformer 3, 0.028 eV
C -1.29 0.93 1.62
N 0.12 0.65 1.38
C 0.70 1.65 0.52
C 0.27 -0.71 0.89
C 1.41 -1.12 0.04
C 0.26 -1.08 -0.57
C -0.50 -1.26 -1.82
O 0.30 -1.69 -2.91
H -1.71 0.17 2.27
H -1.87 0.96 0.68
H -1.39 1.90 2.11
H 0.22 1.70 -0.47
H 1.76 1.45 0.37
H 0.60 2.62 0.99
H -0.14 -1.41 1.61
H 2.47 -1.32 0.00
H -1.02 -0.33 -2.06
H -1.26 -2.03 -1.68
H 1.05 -1.08 -2.98

19
CN(C)[C@@H]1C=C1CO conformer 4, 0.030 eV
C 1.24 -1.86 0.41
N 0.09 -1.19 0.98
C -1.12 -1.56 0.27
C 0.32 0.23 1.04
C -0.79 1.22 1.01
C -0.05 1.19 -0.07
C 0.25 1.75 -1.40
O -0.63 2.78 -1.79
H 2.14 -1.58 0.95
H 1.39 -1.61 -0.65
H 1.12 -2.94 0.49
H -1.09 -1.28 -0.80
H -1.98 -1.08 0.72
H -1.25 -2.64 0.33
H 1.20 0.43 1.64
H -1.61 1.65 1.54
H 0.15 0.97 -2.16
H 1.29 2.08 -1.42
H -0.65 3.43 -1.08

## COC(=O)C1=C[C@@H]1C

{"conformer": "1", "shape": "C1-O2-C3-O4 0°; O2-C3-C5-C6 175°", "energy_above_the_lowest_ev": 0.000}
{"conformer": "2", "shape": "C1-O2-C3-O4 0°; O2-C3-C5-C6 -2°", "energy_above_the_lowest_ev": 0.000}

16
COC(=O)C1=C[C@@H]1C conformer 1, 0.000 eV
C 1.99 -0.92 2.03
O 0.99 -0.72 1.02
C 1.23 0.34 0.22
O 2.19 1.06 0.33
C 0.18 0.48 -0.79
C -0.30 1.19 -1.76
C -1.09 -0.04 -1.39
C -2.40 0.07 -0.65
H 2.96 -1.08 1.57
H 2.04 -0.06 2.68
H 1.66 -1.80 2.57
H -0.23 2.06 -2.39
H -1.02 -0.90 -2.05
H -2.57 -0.80 -0.02
H -2.41 0.96 -0.02
H -3.24 0.15 -1.35

16
COC(=O)C1=C[C@@H]1C conformer 2, 0.000 eV
C 0.33 3.21 -0.20
O 0.03 1.96 0.44
C -0.11 0.94 -0.42
O -0.00 1.03 -1.61
C -0.41 -0.31 0.29
C -0.59 -0.95 1.40
C -0.67 -1.77 0.14
C 0.42 -2.73 -0.25
H 1.26 3.14 -0.75
H -0.47 3.48 -0.89
H 0.41 3.94 0.60
H -0.63 -0.95 2.48
H -1.67 -2.06 -0.20
H 0.49 -2.82 -1.33
H 1.39 -2.39 0.13
H 0.23 -3.73 0.16

## COC(=O)C1=C[C@@H]1OC(F)(F)F

{"conformer": "1", "shape": "C1-O2-C3-O4 1°; O2-C3-C5-C6 177°; C6-C7-O8-C9 87°; C7-O8-C9-F10 -62°", "energy_above_the_lowest_ev": 0.000}
{"conformer": "2", "shape": "C1-O2-C3-O4 1°; O2-C3-C5-C6 -165°; C6-C7-O8-C9 -147°; C7-O8-C9-F10 63°", "energy_above_the_lowest_ev": 0.009}
{"conformer": "3", "shape": "C1-O2-C3-O4 0°; O2-C3-C5-C6 8°; C6-C7-O8-C9 84°; C7-O8-C9-F10 -63°", "energy_above_the_lowest_ev": 0.012}
{"conformer": "4", "shape": "C1-O2-C3-O4 0°; O2-C3-C5-C6 24°; C6-C7-O8-C9 -142°; C7-O8-C9-F10 -56°", "energy_above_the_lowest_ev": 0.024}

17
COC(=O)C1=C[C@@H]1OC(F)(F)F conformer 1, 0.000 eV
C -2.69 -2.09 0.40
O -1.56 -1.30 0.00
C -0.50 -1.42 0.80
O -0.43 -2.13 1.76
C 0.60 -0.55 0.35
C 1.80 -0.10 0.55
C 1.07 0.44 -0.62
O 0.48 1.75 -0.52
C 1.31 2.75 -0.84
F 2.36 2.83 -0.02
F 0.64 3.89 -0.75
F 1.80 2.65 -2.08
H -3.02 -1.79 1.39
H -2.42 -3.15 0.42
H -3.46 -1.90 -0.34
H 2.70 -0.07 1.14
H 1.33 0.20 -1.64

17
COC(=O)C1=C[C@@H]1OC(F)(F)F conformer 2, 0.009 eV
C 2.62 -1.24 0.68
O 1.51 -0.40 0.33
C 0.64 -0.20 1.32
O 0.75 -0.65 2.44
C -0.46 0.67 0.89
C -1.47 1.42 1.24
C -1.20 1.32 -0.21
O -2.15 0.56 -0.96
C -1.64 -0.11 -2.01
F -0.75 -1.04 -1.64
F -1.01 0.70 -2.87
F -2.63 -0.71 -2.64
H 2.27 -2.22 0.97
H 3.18 -0.80 1.50
H 3.23 -1.29 -0.22
H -2.09 1.85 2.00
H -0.80 2.14 -0.80

17
COC(=O)C1=C[C@@H]1OC(F)(F)F conformer 3, 0.012 eV
C -2.95 -1.91 -1.05
O -1.87 -0.97 -1.12
C -1.38 -0.62 0.07
O -1.78 -1.02 1.13
C -0.28 0.34 -0.09
C 0.45 1.12 -0.83
C 0.76 1.09 0.62
O 1.90 0.33 1.06
C 3.06 0.98 0.99
F 3.39 1.30 -0.28
F 4.01 0.20 1.47
F 3.06 2.13 1.68
H -3.78 -1.48 -0.50
H -2.63 -2.82 -0.56
H -3.23 -2.11 -2.08
H 0.71 1.54 -1.79
H 0.55 1.91 1.29

17
COC(=O)C1=C[C@@H]1OC(F)(F)F conformer 4, 0.024 eV
C -2.77 -1.78 0.39
O -2.07 -0.60 -0.02
C -0.88 -0.44 0.56
O -0.40 -1.20 1.36
C -0.24 0.80 0.11
C -0.31 2.00 -0.38
C 1.02 1.56 0.07
O 1.97 1.29 -0.97
C 2.76 0.24 -0.74
F 3.44 0.35 0.41
F 3.64 0.15 -1.73
F 2.09 -0.92 -0.67
H -2.19 -2.67 0.15
H -3.70 -1.78 -0.17
H -2.96 -1.75 1.46
H -0.89 2.81 -0.78
H 1.51 1.95 0.95

## COC(=O)C1=C[C@@H]1[S@@](C)=O

{"conformer": "1", "shape": "C1-O2-C3-O4 -2°; O2-C3-C5-C6 -6°; C6-C7-S8-C9 -143°", "energy_above_the_lowest_ev": 0.000}
{"conformer": "2", "shape": "C1-O2-C3-O4 2°; O2-C3-C5-C6 172°; C6-C7-S8-C9 -149°", "energy_above_the_lowest_ev": 0.026}
{"conformer": "3", "shape": "C1-O2-C3-O4 1°; O2-C3-C5-C6 -177°; C6-C7-S8-C9 88°", "energy_above_the_lowest_ev": 0.137}
{"conformer": "4", "shape": "C1-O2-C3-O4 0°; O2-C3-C5-C6 15°; C6-C7-S8-C9 84°", "energy_above_the_lowest_ev": 0.172}

18
COC(=O)C1=C[C@@H]1[S@@](C)=O conformer 1, 0.000 eV
C -2.41 -2.13 -1.06
O -1.03 -1.94 -0.72
C -0.65 -0.66 -0.68
O -1.37 0.28 -0.93
C 0.75 -0.54 -0.29
C 1.87 -1.06 0.12
C 1.83 0.43 0.02
S 1.69 1.35 1.58
C 0.62 2.64 0.91
O 0.84 0.49 2.44
H -3.05 -1.63 -0.34
H -2.57 -3.21 -1.03
H -2.61 -1.74 -2.05
H 2.46 -1.91 0.39
H 2.37 0.98 -0.75
H -0.26 2.17 0.49
H 0.36 3.30 1.74
H 1.17 3.19 0.16

18
COC(=O)C1=C[C@@H]1[S@@](C)=O conformer 2, 0.026 eV
C -1.05 0.17 2.70
O -0.33 0.15 1.46
C -0.30 1.33 0.83
O -0.80 2.34 1.25
C 0.41 1.23 -0.44
C 0.75 1.81 -1.55
C 1.17 0.38 -1.40
S 0.22 -0.85 -2.33
C 0.44 -2.16 -1.12
O -1.19 -0.40 -2.24
H -2.09 0.45 2.52
H -0.60 0.87 3.39
H -1.00 -0.85 3.08
H 0.73 2.67 -2.20
H 2.21 0.10 -1.25
H 0.04 -1.82 -0.17
H 1.50 -2.41 -1.05
H -0.12 -3.03 -1.48

18
COC(=O)C1=C[C@@H]1[S@@](C)=O conformer 3, 0.137 eV
C -2.25 0.10 2.84
O -1.31 -0.10 1.78
C -0.33 0.80 1.73
O -0.19 1.71 2.50
C 0.57 0.53 0.61
C 1.65 0.85 -0.03
C 0.90 -0.34 -0.56
S -0.09 -0.18 -2.06
C 1.26 -0.58 -3.19
O -1.01 -1.34 -2.10
H -2.73 1.07 2.74
H -2.98 -0.70 2.74
H -1.75 0.05 3.80
H 2.52 1.47 -0.15
H 1.26 -1.36 -0.42
H 1.65 -1.56 -2.92
H 2.02 0.19 -3.12
H 0.83 -0.61 -4.19

18
COC(=O)C1=C[C@@H]1[S@@](C)=O conformer 4, 0.172 eV
C -1.86 -3.38 -0.78
O -0.81 -2.40 -0.77
C -1.21 -1.18 -0.40
O -2.33 -0.88 -0.10
C -0.08 -0.23 -0.43
C 1.12 0.07 -0.80
C 0.33 1.17 -0.16
S 0.69 1.65 1.54
C 2.04 2.77 1.11
O -0.42 2.51 2.01
H -1.39 -4.30 -1.10
H -2.64 -3.08 -1.46
H -2.27 -3.48 0.22
H 2.04 -0.19 -1.29
H -0.07 2.01 -0.73
H 1.66 3.51 0.42
H 2.35 3.25 2.04
H 2.86 2.20 0.68